**Electron affinities of radicals, computed (isolated molecules, 298.15 K, machine-learned potential, ±2 kJ/mol)**

radical: anion | electron affinity (kJ/mol)
[S]C1COC(Cl)C1: [S-]C1COC(Cl)C1 | 250.6
[S]C1COC(S)C1: [S-]C1COC(S)C1 | 252.7
[S]C1CC(S)CO1: [S-]C1CC(S)CO1 | 251.7
[N-]=[N+]=NC(=O)[C]1CC(C=O)CO1: [N-]=[N+]=NC(=O)[C-]1CC(C=O)CO1 | 183.3
[N-]=[N+]=NC(=O)C1C[C](C=O)CO1: [N-]=[N+]=NC(=O)C1C[C-](C=O)CO1 | 210.2
[N-]=[N+]=NC(=O)[C]1CC(Cl)CO1: [N-]=[N+]=NC(=O)[C-]1CC(Cl)CO1 | 176.2